Reaction enthalpies from bond strengths, computed (isolated molecules, 298.15 K, bond dissociation enthalpies in kcal/mol, from a machine-learned potential, ±0.6 kcal/mol)

CC(=O)Nc1cccc(C2CC2)n1 + chloromethane, CCl → methylcyclopropane, CC1CC1 + CC(=O)Nc1cccc(Cl)n1: ΔH 1.5 kcal/mol
  broken: C-C in CC(=O)Nc1cccc(C2CC2)n1 109.8, C-Cl in chloromethane, CCl 83.6
  formed: C-C in methylcyclopropane, CC1CC1 98.5, C-Cl in CC(=O)Nc1cccc(Cl)n1 93.4

CC(=O)Nc1cccc(Cl)n1 + hydrogen peroxide, OO → water, O + CC(=O)Nc1nc(Cl)ccc1O: ΔH -68.8 kcal/mol
  broken: H-C in CC(=O)Nc1cccc(Cl)n1 115.0, O-O in hydrogen peroxide, OO 50.1
  formed: H-O in water, O 118.6, C-O in CC(=O)Nc1nc(Cl)ccc1O 115.3